Computed conformers (gas phase, atoms numbered as in the SMILES, hydrogens last, ±0.4 kJ/mol)

C#C[C@@H](C=C)S/C=C/c1ccc(C)cc1

conformer: shape | ΔE (kJ/mol)
1: C2-C3-C4-C5 7°; C2-C3-S6-C7 -61°; C3-S6-C7-C8 143°; C7-C8-C9-C10 -12° | 0.00
2: C2-C3-C4-C5 6°; C2-C3-S6-C7 -63°; C3-S6-C7-C8 -145°; C7-C8-C9-C10 -172° | 0.21
3: C2-C3-C4-C5 -130°; C2-C3-S6-C7 175°; C3-S6-C7-C8 -139°; C7-C8-C9-C10 14° | 2.79
4: C2-C3-C4-C5 6°; C2-C3-S6-C7 60°; C3-S6-C7-C8 139°; C7-C8-C9-C10 -15° | 3.32

C#C[C@@H](C=C)S/C=C\c1ccc(C)cc1

1: C2-C3-C4-C5 4°; C2-C3-S6-C7 -64°; C3-S6-C7-C8 -165°; C7-C8-C9-C10 -24° | 0.00
2: C2-C3-C4-C5 5°; C2-C3-S6-C7 -62°; C3-S6-C7-C8 165°; C7-C8-C9-C10 22° | 0.08
3: C2-C3-C4-C5 5°; C2-C3-S6-C7 -63°; C3-S6-C7-C8 167°; C7-C8-C9-C10 18° | 0.12
4: C2-C3-C4-C5 5°; C2-C3-S6-C7 -63°; C3-S6-C7-C8 164°; C7-C8-C9-C10 -158° | 0.21
5: C2-C3-C4-C5 6°; C2-C3-S6-C7 64°; C3-S6-C7-C8 161°; C7-C8-C9-C10 26° | 3.29

C#C[C@@H](C=C)S/C=C/c1ccccc1

1: C2-C3-C4-C5 7°; C2-C3-S6-C7 -61°; C3-S6-C7-C8 143°; C7-C8-C9-C10 -12° | 0.00
2: C2-C3-C4-C5 -129°; C2-C3-S6-C7 174°; C3-S6-C7-C8 -142°; C7-C8-C9-C10 15° | 2.89

C#C/C=C/S[C@@H](C#CC)C=C

1: C3-C4-S5-C6 -160°; C4-S5-C6-C7 -62°; S5-C6-C10-C11 -120° | 0.00
2: C3-C4-S5-C6 -180°; C4-S5-C6-C7 -62°; S5-C6-C10-C11 -121° | 0.47
3: C3-C4-S5-C6 -151°; C4-S5-C6-C7 175°; S5-C6-C10-C11 113° | 2.67
4: C3-C4-S5-C6 153°; C4-S5-C6-C7 61°; S5-C6-C10-C11 -117° | 3.49
5: C3-C4-S5-C6 -149°; C4-S5-C6-C7 -54°; S5-C6-C10-C11 113° | 4.94

C#C/C=C\S[C@@H](C=C)C(C)=O

1: C3-C4-S5-C6 174°; C4-S5-C6-C7 -66°; S5-C6-C7-C8 -111°; S5-C6-C9-C10 82° | 0.00
2: C3-C4-S5-C6 179°; C4-S5-C6-C7 176°; S5-C6-C7-C8 -124°; S5-C6-C9-C10 -79° | 0.59
3: C3-C4-S5-C6 180°; C4-S5-C6-C7 172°; S5-C6-C7-C8 1°; S5-C6-C9-C10 -76° | 3.08
4: C3-C4-S5-C6 170°; C4-S5-C6-C7 173°; S5-C6-C7-C8 136°; S5-C6-C9-C10 -53° | 5.81

C#C/C=C/S[C@@H](C=C)C1CCC1

1: C3-C4-S5-C6 156°; C4-S5-C6-C7 63°; S5-C6-C7-C8 -116°; S5-C6-C9-C10 171° | 0.00
2: C3-C4-S5-C6 -153°; C4-S5-C6-C7 -63°; S5-C6-C7-C8 117°; S5-C6-C9-C10 62° | 1.05
3: C3-C4-S5-C6 157°; C4-S5-C6-C7 62°; S5-C6-C7-C8 -116°; S5-C6-C9-C10 -66° | 4.52
4: C3-C4-S5-C6 -152°; C4-S5-C6-C7 -63°; S5-C6-C7-C8 117°; S5-C6-C9-C10 165° | 5.26